## Calculated vibrations of COC/C=C/OC(C)=O, C6H10O3 (gas phase, harmonic)

Harmonic vibrations (cm^-1): 31, 58, 80, 100, 110, 147, 205, 275, 325, 342, 410, 496, 554, 599, 654, 840, 919, 947, 969, 980, 1018, 1072, 1113, 1154, 1163, 1186, 1222, 1263, 1289, 1311, 1347, 1402, 1411, 1477, 1480, 1487, 1497, 1501, 1519, 1726, 1820, 2996, 3000, 3063, 3067, 3097, 3142, 3142, 3184, 3186, 3219
Zero-point energy: 98.1 kcal/mol
Entropy at 298.15 K (vibrations below 60 cm^-1 counted as 60): 430.2 J/(mol K)
Rotational constants (GHz): 4.383, 0.608, 0.590